Geometry (calculated, gas phase, Å, at the energy minimum):

17
C5H9NO2
C 0.1142 0.6880 -0.3829
H 0.1373 1.5918 -0.9964
H -1.7578 -0.1062 -2.1048
O 2.1478 -0.6986 2.2500
H 0.6506 -1.4121 -0.7264
O -0.0455 -0.9397 2.0082
H -1.8158 -1.5508 -1.0649
C 1.1192 -0.3369 1.7448
H 0.6973 -0.4633 -2.2305
H 2.0601 1.0513 0.4544
C 1.0476 0.8539 0.8010
N -1.2824 0.2880 -0.0383
C -1.3222 -0.5973 -1.2338
H 0.7311 1.7166 1.3933
H -0.7374 -0.5510 1.4182
H -1.9596 1.0391 -0.0269
C 0.2155 -0.5728 -1.2648

Structure: O=C(O)C[C@H]1CCN1

18
C5H11NO
C -0.5217 -1.3013 -1.4714
C -0.0294 -1.5254 -0.0325
H 0.0971 -1.8350 -2.1963
H -1.5725 -1.4765 -1.6898
O -1.1773 2.0309 0.4658
C 0.8766 0.7927 0.9058
H 1.4502 1.6554 0.5583
N -0.1510 0.1297 -1.3391
H -1.0603 0.4467 1.7974
C -0.4615 1.2892 1.4321
H 0.3001 0.5323 -2.1508
H -0.2949 1.9523 2.2800
H 1.7746 -0.4611 -0.5903
H -1.1448 1.4966 -0.3429
H 0.5327 -2.4302 0.1767
H 1.4425 0.3376 1.7240
H -0.8333 -1.4123 0.6905
C 0.7730 -0.2213 -0.2175

Structure: OCC[C@H]1CCN1

12
C3H7NS
H 1.2515 -1.5307 0.5394
H -1.9667 1.6472 -0.3474
C 0.7372 0.5920 0.3622
H 1.7578 0.8738 0.1248
H 0.2723 -0.9799 1.9230
H 0.2760 1.3427 0.9986
N -0.7403 -0.8641 0.0088
H 0.4013 -0.1328 -1.6732
H -0.9357 -1.7278 -0.4795
C -0.1803 0.2176 -0.8147
C 0.4707 -0.8386 0.8636
S -1.3437 1.4005 -1.5056

Structure: S[C@H]1CCN1

18
C7H9NS
H 1.0021 2.2867 -2.3939
H -1.8821 -2.7724 2.2739
H -3.7082 -1.2118 1.2151
C -2.6401 -1.1121 1.1210
H 1.6782 0.2104 0.5863
C -0.3634 -1.4497 1.3473
C 0.7888 0.3939 -0.0273
S -1.9735 0.1890 0.2287
H 0.2396 -0.0747 -2.0915
H 2.4371 1.9517 -1.3931
H 1.9505 -0.4639 -1.7675
C -0.3676 -0.3258 0.5670
H 0.5455 -1.9292 1.6803
C 1.3812 1.7163 -1.5491
C 1.1265 0.2003 -1.5262
C -1.6719 -1.9065 1.6655
H 0.8960 2.4717 0.3834
N 0.5616 1.8262 -0.3201

Structure: c1csc([C@H]2CCN2)c1

16
C5H8O3
O 2.1655 -0.9618 -0.2283
H -0.0173 -3.0051 -1.1074
H -1.5544 1.6001 1.7412
H -1.9186 1.0551 -0.6590
H 1.0996 1.0489 -0.8853
C 0.6092 -2.7984 -0.2426
H -0.9580 2.4823 -1.1294
C 1.0346 -1.3625 -0.2553
H 0.0155 -2.9887 0.6491
O 0.4193 1.3031 1.0680
H -0.6864 3.0810 1.2545
C 0.2354 0.8452 -0.2601
C -1.0438 1.6551 -0.4325
O -0.0499 -0.5446 -0.3048
C -0.8370 2.0255 1.0417
H 1.4863 -3.4350 -0.2496

Structure: CC(=O)O[C@H]1CCO1

22
C7H14O
C 0.1367 -0.4629 -0.5962
H -1.7709 -0.4743 -1.6180
H 2.0574 -0.9607 0.2929
C -0.5122 -0.1268 0.7389
H -0.5044 -1.3928 -2.4441
C -0.9201 -1.1382 -1.4685
C -1.0055 1.6487 1.6812
H -0.1650 1.5004 -1.4547
H 0.9395 -2.3259 0.1778
C 0.6458 0.7892 -1.3036
C 1.2902 -1.4252 -0.3289
H -1.2801 -2.0567 -1.0022
H -0.9032 -1.0512 1.1788
C 0.2305 0.7474 1.7626
H 0.4223 0.2858 2.7264
H -1.6384 1.6386 2.5692
H 1.0549 0.5209 -2.2782
H 1.1429 1.2029 1.3890
H 1.4389 1.2812 -0.7402
O -1.5758 0.8503 0.6238
H -0.8401 2.6770 1.3612
H 1.7564 -1.7277 -1.2670

Structure: CC(C)(C)[C@H]1CCO1